## Reaction enthalpies from bond strengths, calculated (gas phase, 298.15 K, bond dissociation enthalpies in kcal/mol, ±0.5 kcal/mol)

CC#CC(Br)CCN + C → CC#CC(C)Br + CCN
Broken: C-C in CC#CC(Br)CCN 79.6, C-H in C 104.7
Formed: C-C in CC#CC(C)Br 78.7, C-H in CCN 101.7
ΔH = 184.3 - 180.4 = 3.9 kcal/mol

CC#CCCC(C)Br + Cl → CC#CCCl + CC(C)Br
Broken: C-C in CC#CCCC(C)Br 76.9, Cl-H in Cl 103.0
Formed: C-Cl in CC#CCCl 70.1, C-H in CC(C)Br 99.7
ΔH = 179.9 - 169.8 = 10.1 kcal/mol